Geometry and vibrations of CCO[C@@H]1C[C@@H]([C@@H](C[N+](=O)[O-])c2cc(C)c(N)cc2C)C[C@@H]1Cl, C17H25ClN2O3, computed (isolated molecules, Å, at the energy minimum)

48
CCO[C@@H]1C[C@@H]([C@@H](C[N+](=O)[O-])c2cc(C)c(N)cc2C)C[C@@H]1Cl
H -0.918 -3.058 3.500
H 1.538 0.195 -1.172
H -1.638 -2.437 -4.471
H -0.586 2.581 -2.226
H 3.230 1.955 2.180
C -0.431 -1.034 2.964
H 2.704 1.743 0.515
C 2.358 1.950 1.530
H -1.473 0.106 -0.884
H 1.310 -0.980 -3.331
H -2.381 1.772 0.778
C -1.385 -2.072 3.475
H 0.426 -1.995 5.220
C -1.538 2.389 0.485
H -1.785 1.401 -2.752
C 0.070 -3.503 -3.705
H 1.176 1.447 -3.318
C 0.224 0.922 -3.362
Cl -0.317 1.054 -5.054
C 0.574 -0.276 -1.381
H -1.813 3.033 -0.348
H -1.702 -0.387 1.394
H -1.721 -1.842 4.489
C 1.682 0.123 3.095
C 0.433 -0.513 -2.877
H 0.503 2.260 -0.081
H 0.104 -4.225 -4.520
C -0.295 1.563 0.173
N -1.288 3.310 1.636
C 1.364 0.920 1.998
O -0.331 4.067 1.541
H 2.640 0.262 3.584
H 0.516 -1.202 -0.814
C -0.741 -0.234 1.873
C -0.616 -2.230 -4.158
H 1.094 -3.308 -3.385
C -0.775 1.516 -2.365
H 1.921 -1.272 5.227
H -0.095 -1.779 -5.004
O -0.725 -1.289 -3.096
C 0.125 0.740 1.372
C 0.809 -0.843 3.588
H -2.268 -2.129 2.843
C -0.574 0.699 -1.062
H -0.470 -3.944 -2.870
O -2.050 3.256 2.586
H 1.926 2.950 1.534
N 1.189 -1.661 4.656

Harmonic vibrations (cm^-1): 19, 28, 31, 34, 45, 60, 66, 89, 108, 116, 124, 153, 166, 172, 178, 181, 200, 221, 249, 259, 294, 309, 313, 324, 334, 346, 378, 387, 430, 444, 460, 463, 491, 504, 536, 570, 613, 636, 648, 665, 680, 698, 741, 753, 761, 801, 816, 832, 866, 870, 881, 906, 923, 932, 948, 959, 980, 996, 1023, 1034, 1039, 1058, 1062, 1068, 1092, 1103, 1110, 1119, 1127, 1140, 1148, 1176, 1200, 1214, 1220, 1229, 1246, 1276, 1279, 1284, 1304, 1309, 1325, 1326, 1336, 1339, 1343, 1349, 1364, 1381, 1386, 1398, 1410, 1413, 1415, 1419, 1422, 1454, 1480, 1481, 1493, 1493, 1495, 1496, 1503, 1504, 1517, 1522, 1555, 1610, 1627, 1658, 1678, 3019, 3033, 3036, 3040, 3045, 3055, 3059, 3061, 3078, 3082, 3088, 3090, 3099, 3101, 3118, 3122, 3126, 3128, 3128, 3130, 3148, 3156, 3164, 3566, 3668
Zero-point energy: 255.0 kcal/mol
Entropy at 298.15 K (vibrations below 60 cm^-1 counted as 60): 689.2 J/(mol K)
Rotational constants (GHz): 0.316, 0.142, 0.115